Computed conformers of C1CCC[C@@H]2S[C@@H]3NCCC[C@@H]3C[C@@H]2CC1 (gas phase, atoms numbered as in the SMILES, hydrogens last, ±0.004 eV)

conformer  shape                                                                                                                relative energy (eV)
1          C4 on C5 axial; N8 on C7 axial; C11 on C12 equatorial; C15 on C14 equatorial; S6 on C7 equatorial; C13 on C12 axial  0.000
2          C4 on C5 equatorial; N8 on C7 equatorial; C11 on C12 axial; C15 on C14 axial; S6 on C7 axial; C13 on C12 equatorial  0.038
3          differs in other angles                                                                                              0.301